One bond to hydrogen stretched or pressed: calculated positions (Å) and forces (eV/Å, ±0.009); atoms in the order of the SMILES, hydrogens last

| molecule | bond | relaxed length (Å) | length (Å) | force on H, away from its neighbour (eV/Å) | energy above the relaxed shape (eV) |
| --- | --- | --- | --- | --- | --- |
| C/N=C(\CC(F)F)c1ccncc1 | C13–H23 | 1.080 | 0.950 | 6.692 | 0.381 |
| [SiH3]CC(=S)OCc1ccncc1 | C6–H19 | 1.087 | 1.000 | 3.755 | 0.150 |

# C/N=C(\CC(F)F)c1ccncc1

atom x y z Fx Fy Fz
C1 2.753 0.014 -1.298 0.033 -0.014 -0.008
N2 1.308 -0.140 -1.338 -0.018 0.017 0.033
C3 0.603 0.215 -0.336 -0.027 -0.020 -0.039
C4 1.149 0.809 0.943 -0.020 -0.026 -0.014
C5 1.137 -0.195 2.070 0.008 -0.002 -0.007
F6 1.996 -1.211 1.786 -0.003 0.001 0.009
F7 1.581 0.395 3.210 0.004 0.002 0.002
C8 -0.870 0.002 -0.430 -0.054 -0.060 -0.072
C9 -1.398 -0.781 -1.458 0.057 -0.019 -0.039
C10 -2.769 -0.967 -1.529 -0.027 0.016 0.028
N11 -3.643 -0.439 -0.663 -0.032 -0.009 0.001
C12 -3.134 0.305 0.317 0.061 -0.095 -0.160
C13 -1.773 0.551 0.478 -1.927 -3.702 -4.895
H14 3.036 1.067 -1.232 0.001 -0.004 0.000
H15 3.194 -0.518 -0.455 -0.011 0.008 -0.007
H16 3.168 -0.388 -2.218 -0.006 0.006 0.011
H17 2.175 1.143 0.815 0.005 0.011 0.010
H18 0.555 1.667 1.252 -0.032 0.019 0.013
H19 0.161 -0.632 2.272 -0.001 -0.002 0.002
H20 -0.734 -1.227 -2.182 -0.016 0.005 0.009
H21 -3.194 -1.573 -2.319 0.003 0.006 0.004
H22 -3.846 0.732 1.010 -0.015 0.014 0.032
H23 -1.493 1.099 1.202 2.018 3.848 5.090

# [SiH3]CC(=S)OCc1ccncc1

atom x y z Fx Fy Fz
Si1 2.672 0.598 1.467 -0.011 -0.020 0.003
C2 1.788 2.165 0.893 -0.008 0.000 -0.030
C3 0.382 1.864 0.508 0.002 -0.007 -0.014
S4 -0.889 1.933 1.531 -0.009 -0.006 -0.021
O5 0.330 1.487 -0.776 0.116 0.010 0.022
C6 -0.920 1.009 -1.298 2.601 -2.112 -1.122
C7 -1.154 -0.423 -0.910 0.075 -0.076 -0.053
C8 -2.335 -0.828 -0.302 0.024 0.043 -0.014
C9 -2.499 -2.172 0.014 -0.028 -0.013 0.014
N10 -1.581 -3.109 -0.225 0.019 -0.013 -0.016
C11 -0.447 -2.708 -0.807 -0.022 0.037 0.019
C12 -0.189 -1.392 -1.168 -0.025 -0.015 0.014
H13 1.983 0.045 2.646 0.003 0.004 -0.003
H14 2.674 -0.397 0.378 -0.001 0.007 0.006
H15 4.061 0.951 1.813 0.011 0.000 -0.002
H16 1.798 2.878 1.713 0.006 0.013 0.008
H17 2.331 2.572 0.039 -0.005 -0.002 0.009
H18 -0.805 1.103 -2.375 0.031 -0.039 -0.014
H19 -1.664 1.596 -0.978 -2.790 2.206 1.203
H20 -3.104 -0.109 -0.057 -0.011 -0.002 0.001
H21 -3.410 -2.510 0.492 0.001 0.002 -0.003
H22 0.289 -3.478 -0.994 0.020 -0.022 -0.008
H23 0.751 -1.128 -1.633 0.001 0.003 0.003